Calculated bond lengths and angles (gas phase, atoms numbered as in the SMILES, hydrogens last)

N[C@@H]1C[C@@H]1/C=C/c1ccc(Cl)cc1

bond: length (Å)
- N1-C2: 1.437
- C2-C3: 1.493
- C3-C4: 1.515
- C4-C5: 1.469
- C5=C6: 1.340
- C6-C7: 1.465
- C7:C8: 1.397
- C8:C9: 1.389
- C9:C10: 1.386
- C10-Cl11: 1.732
- C10:C12: 1.391
- C12:C13: 1.386
- C4-C2: 1.513
- C13:C7: 1.401

angle: value (degrees)
- N1-C2-C3: 116.7
- N1-C2-C4: 117.4
- C3-C2-C4: 60.5
- C2-C3-C4: 60.4
- C3-C4-C5: 119.6
- C3-C4-C2: 59.1
- C5-C4-C2: 120.4
- C4-C5-C6: 123.1
- C5-C6-C7: 126.4
- C6-C7-C8: 118.9
- C6-C7-C13: 123.2
- C8-C7-C13: 117.9
- C7-C8-C9: 121.7
- C8-C9-C10: 119.0

N[C@@H]1C[C@@H]1/C=C\c1ccc(Cl)cc1

bond: length (Å)
- N1-C2: 1.437
- C2-C3: 1.493
- C3-C4: 1.518
- C4-C5: 1.472
- C5=C6: 1.342
- C6-C7: 1.470
- C7:C8: 1.399
- C8:C9: 1.388
- C9:C10: 1.388
- C10-Cl11: 1.732
- C10:C12: 1.388
- C12:C13: 1.389
- C4-C2: 1.513
- C13:C7: 1.399

angle: value (degrees)
- N1-C2-C3: 116.6
- N1-C2-C4: 118.1
- C3-C2-C4: 60.7
- C2-C3-C4: 60.3
- C3-C4-C5: 119.7
- C3-C4-C2: 59.0
- C5-C4-C2: 120.1
- C4-C5-C6: 126.4
- C5-C6-C7: 127.2
- C6-C7-C8: 119.5
- C6-C7-C13: 122.5
- C8-C7-C13: 118.0
- C7-C8-C9: 121.5
- C8-C9-C10: 119.1

C#C/N=C/C=C/CC

bond: length (Å)
- C1#C2: 1.209
- C2-N3: 1.343
- N3=C4: 1.287
- C4-C5: 1.445
- C5=C6: 1.341
- C6-C7: 1.495
- C7-C8: 1.520

angle: value (degrees)
- C1-C2-N3: 175.1
- C2-N3-C4: 118.4
- N3-C4-C5: 120.8
- C4-C5-C6: 121.2
- C5-C6-C7: 126.0
- C6-C7-C8: 115.1